# Conformers of CN(C)c1cc(CO)on1 (calculated, gas phase, atoms numbered as in the SMILES, hydrogens last, machine-learned potential, ±0.1 kcal/mol)

conformer: shape | energy above the lowest (kcal/mol)
1: C1-N2-C4-C5 172°; C5-C6-C7-O8 -113°; C6-C7-O8-H20 -56° | 0.00
2: C1-N2-C4-C5 -36°; C5-C6-C7-O8 -116°; C6-C7-O8-H20 -55° | 0.08
3: C1-N2-C4-C5 -172°; C5-C6-C7-O8 3°; C6-C7-O8-H20 -178° | 0.92